Geometry, computed (isolated molecules, Å, at the energy minimum)

35
C13H14ClN3O4
C -1.848 3.336 -0.343
H -2.143 3.089 -1.361
H 1.756 0.718 -2.472
O -1.733 2.054 1.657
O -1.594 -3.083 1.774
N 3.706 -1.015 1.069
C -0.123 0.140 -3.151
C 1.945 -1.000 -0.206
H 0.648 -1.430 3.357
H 1.115 1.506 -0.299
C 0.840 0.287 -2.058
Cl -1.579 -0.761 3.614
C -0.958 0.895 -0.286
H -2.635 3.892 0.158
C 0.187 -0.280 1.597
N 3.305 -1.207 -0.103
H -1.700 0.644 -1.054
C -1.530 2.102 0.465
C -0.946 0.009 -4.022
H 0.278 -1.663 -1.324
H 0.134 2.229 -1.550
H 0.267 0.681 2.118
C 1.527 -0.639 1.034
H -1.655 -0.111 -4.804
C 0.323 1.297 -1.020
N -0.817 -0.294 0.544
C -0.189 -1.318 2.675
O 0.637 -3.342 1.819
H -1.716 -0.489 0.972
C -0.506 -2.669 2.047
O 2.574 -0.633 1.861
H 0.390 -4.168 1.382
H -0.960 3.968 -0.396
C 1.195 -1.103 -1.484
H 1.804 -1.639 -2.209

Structure: C#C[C@@H]1Cc2nnoc2[C@H]([C@@H](Cl)C(=O)O)N[C@@H](C(C)=O)C1